Computed vibrations (gas phase, harmonic)

**C[Si](C)(C)N1[C@@H]2CCC[C@@H]2[C@@H]1CN, C10H22N2Si**

Frequencies (harmonic, cm-1): 28, 55, 88, 101, 122, 153, 172, 172, 180, 183, 189, 207, 233, 244, 261, 300, 310, 342, 451, 505, 510, 614, 626, 670, 685, 690, 703, 752, 759, 775, 839, 850, 857, 859, 864, 874, 887, 899, 918, 948, 978, 1005, 1053, 1065, 1093, 1107, 1113, 1138, 1154, 1189, 1203, 1223, 1265, 1281, 1285, 1287, 1289, 1292, 1323, 1330, 1336, 1353, 1362, 1368, 1386, 1409, 1457, 1459, 1460, 1468, 1470, 1477, 1478, 1487, 1499, 1512, 1664, 2942, 3015, 3020, 3025, 3026, 3034, 3040, 3054, 3062, 3086, 3098, 3098, 3101, 3102, 3105, 3105, 3106, 3114, 3115, 3117, 3495, 3579
Zero-point energy: 195.3 kcal/mol
Entropy at 298.15 K (vibrations below 60 cm^-1 counted as 60): 526.6 J/(mol K)
Rotational constants (GHz): 0.928, 0.561, 0.429

**C[Si](C)(C)N1[C@@H](Cl)N(C(=O)O)[C@@H](S)[C@]1(O)Nc1ccns1, C10H17ClN4O3S2Si**

Frequencies (harmonic, cm-1): 24, 37, 42, 57, 65, 73, 98, 106, 118, 134, 156, 165, 173, 180, 194, 208, 210, 221, 230, 237, 240, 266, 291, 308, 320, 347, 359, 392, 400, 441, 448, 504, 526, 545, 566, 596, 613, 633, 640, 659, 660, 687, 697, 704, 708, 730, 764, 771, 777, 784, 793, 798, 810, 856, 865, 874, 881, 919, 923, 937, 976, 1065, 1090, 1119, 1148, 1167, 1192, 1222, 1249, 1262, 1270, 1284, 1290, 1292, 1297, 1300, 1335, 1360, 1401, 1418, 1453, 1461, 1463, 1468, 1473, 1477, 1482, 1488, 1491, 1585, 1799, 2697, 3027, 3031, 3033, 3106, 3109, 3113, 3115, 3118, 3133, 3139, 3198, 3203, 3226, 3584, 3748, 3808
Zero-point energy: 176.6 kcal/mol
Entropy at 298.15 K (vibrations below 60 cm^-1 counted as 60): 678.5 J/(mol K)
Rotational constants (GHz): 0.275, 0.234, 0.179

**C[Si](C)(C)N1[C@@H](Cl)N(C(=O)O)[C@H](S)[C@@]1(O)Nc1ccns1, C10H17ClN4O3S2Si**

Frequencies (harmonic, cm-1): 27, 35, 46, 54, 58, 68, 90, 108, 108, 139, 158, 163, 173, 177, 181, 195, 208, 213, 218, 230, 244, 259, 265, 303, 313, 348, 368, 393, 432, 444, 510, 516, 536, 538, 579, 612, 622, 632, 650, 655, 661, 686, 696, 704, 708, 722, 743, 764, 779, 782, 784, 798, 822, 852, 867, 874, 878, 908, 921, 960, 992, 1063, 1074, 1110, 1147, 1187, 1219, 1225, 1254, 1269, 1272, 1290, 1292, 1293, 1299, 1316, 1328, 1338, 1389, 1397, 1453, 1459, 1464, 1466, 1470, 1472, 1482, 1482, 1502, 1583, 1816, 2682, 3028, 3029, 3031, 3107, 3109, 3113, 3120, 3121, 3125, 3135, 3174, 3196, 3225, 3528, 3672, 3804
Zero-point energy: 176.4 kcal/mol
Entropy at 298.15 K (vibrations below 60 cm^-1 counted as 60): 683.1 J/(mol K)
Rotational constants (GHz): 0.274, 0.202, 0.168

**C[Si](C)(C)N1[C@@H](Cl)N(C(=O)O)[C@H](S)[C@]1(O)Nc1ccns1, C10H17ClN4O3S2Si**

Frequencies (harmonic, cm-1): 28, 40, 48, 50, 58, 71, 95, 103, 108, 150, 160, 167, 175, 179, 190, 200, 202, 206, 222, 228, 236, 256, 258, 269, 305, 340, 360, 365, 390, 411, 454, 523, 530, 541, 587, 592, 610, 640, 654, 659, 678, 688, 703, 704, 709, 737, 771, 774, 778, 782, 786, 799, 844, 855, 865, 876, 879, 901, 920, 969, 991, 1063, 1070, 1120, 1145, 1180, 1196, 1218, 1243, 1260, 1269, 1280, 1290, 1293, 1298, 1306, 1324, 1336, 1398, 1405, 1454, 1460, 1466, 1468, 1470, 1472, 1483, 1484, 1504, 1577, 1816, 2684, 3028, 3029, 3031, 3106, 3109, 3115, 3122, 3127, 3128, 3133, 3197, 3198, 3220, 3544, 3692, 3802
Zero-point energy: 176.2 kcal/mol
Entropy at 298.15 K (vibrations below 60 cm^-1 counted as 60): 685.2 J/(mol K)
Rotational constants (GHz): 0.299, 0.196, 0.152

**C[Si](C)(C)N1[C@@H](NO)CC[C@@H]2N[C@@H]21, C8H19N3OSi**

Frequencies (harmonic, cm-1): 39, 43, 80, 116, 131, 150, 173, 178, 186, 195, 203, 225, 242, 277, 298, 320, 340, 354, 410, 455, 571, 592, 624, 669, 676, 696, 699, 752, 766, 768, 776, 848, 857, 862, 877, 888, 904, 940, 950, 977, 1001, 1044, 1088, 1096, 1128, 1151, 1173, 1181, 1228, 1263, 1279, 1286, 1288, 1294, 1316, 1330, 1366, 1380, 1387, 1411, 1424, 1456, 1461, 1462, 1464, 1469, 1471, 1479, 1479, 1490, 1493, 2995, 3022, 3025, 3029, 3045, 3064, 3089, 3102, 3106, 3110, 3112, 3114, 3114, 3116, 3139, 3152, 3478, 3506, 3840
Zero-point energy: 173.1 kcal/mol
Entropy at 298.15 K (vibrations below 60 cm^-1 counted as 60): 519.4 J/(mol K)
Rotational constants (GHz): 0.916, 0.612, 0.456

**C[Si](C)(C)N1[C@@H](NO)CC[C@@H]2N[C@H]21, C8H19N3OSi**

Frequencies (harmonic, cm-1): 39, 57, 78, 114, 137, 144, 162, 170, 179, 185, 192, 198, 249, 266, 300, 332, 346, 367, 406, 423, 453, 518, 626, 667, 674, 693, 704, 751, 766, 768, 784, 799, 851, 861, 866, 876, 915, 928, 969, 987, 997, 1042, 1067, 1093, 1136, 1158, 1164, 1170, 1217, 1249, 1264, 1288, 1290, 1292, 1296, 1325, 1338, 1358, 1373, 1396, 1424, 1457, 1459, 1461, 1466, 1469, 1472, 1477, 1479, 1497, 1507, 2982, 3023, 3025, 3029, 3051, 3061, 3082, 3100, 3104, 3106, 3106, 3111, 3112, 3117, 3118, 3160, 3478, 3497, 3838
Zero-point energy: 172.4 kcal/mol
Entropy at 298.15 K (vibrations below 60 cm^-1 counted as 60): 525.0 J/(mol K)
Rotational constants (GHz): 0.876, 0.595, 0.446